Heats of reaction, calculated (isolated molecules, 298.15 K, ±0.6 kcal/mol)

reaction: heat of reaction (kcal/mol); ΔG (kcal/mol); log10 K
- C[Si](C)(C)c1ccsc1 + O[N+](=O)[O-] = C[Si](C)(C)c1ccsc1[N+](=O)[O-] + O: -28.0; -25.9; 19.0
- C[Si](C)(C)c1ccsc1 + ClCl = C[Si](C)(CCl)c1ccsc1 + Cl: -25.6; -25.3; 18.5
- C[Si](C)(C)c1ccsc1 + ClCl = C[Si](C)(C)c1cscc1Cl + Cl: -29.1; -28.2; 20.7
- C[Si](C)(C)c1ccsc1 + ClCl = C[Si](C)(C)c1ccsc1Cl + Cl: -26.3; -25.5; 18.7
- C[Si](C)(C)c1ccsc1 + O[N+](=O)[O-] = C[Si](C)(C)c1cscc1[N+](=O)[O-] + O: -30.7; -28.5; 20.9
- C#CC1CCCC(C#N)N1 + [H][H] = C=CC1CCCC(C#N)N1: -43.0; -34.2; 25.1
- C#CC1CCCC(C#N)N1 + ClCl = C#CC1CCC(Cl)C(C#N)N1 + Cl: -29.6; -29.1; 21.3
- C#CC1CCCC(C#N)N1 + O = C#CC1CCCC(C(N)=O)N1: -20.5; -9.0; 6.6
- C#CC1CCCC(C#N)N1 + C = C#CC1CCCC(C)N1 + C#N: 6.2; 6.0; -4.4
- C#CC1CCCC(C#N)N1 + C = C#C + CC1CCCC(C#N)N1: 3.3; 3.4; -2.5
- C#CC1CCCC(C#N)N1 + ClCl = C#CC1NC(C#N)CCC1Cl + Cl: -29.8; -29.3; 21.5